**Geometry of NC(=O)[C@@H]1CC[C@@H]2CCC[C@@H]2[C@@H]1COc1ncn[nH]1, C13H20N4O2, computed (gas phase, Å, at the energy minimum)**

39
C13H20N4O2
C 0.18 0.18 2.92
H -3.33 -1.86 1.95
C -1.16 0.62 2.34
H -0.06 1.88 0.08
C 0.35 0.23 -5.43
H -2.12 0.83 0.45
H -2.16 -1.46 -0.07
N 1.38 1.04 -5.59
N 2.37 -1.24 -0.78
H -0.65 -1.80 0.76
H -2.25 -0.33 3.99
H -0.15 -0.69 -1.55
H 2.38 2.05 -4.09
C 1.34 0.41 0.66
H 1.32 1.86 2.23
C 1.79 -1.03 0.43
H -0.13 -0.25 -6.26
C 0.78 0.81 -3.47
H -3.26 0.36 2.73
H -1.80 -2.28 2.69
H -1.28 1.70 2.51
O 1.70 -1.91 1.27
O 0.86 1.01 -2.16
C -2.33 -0.18 2.91
H 2.62 -2.19 -1.02
N 1.65 1.40 -4.31
C -1.25 0.30 0.85
H 2.07 1.04 0.16
H 0.25 -0.91 2.90
H 2.36 -0.54 -1.49
C -0.20 0.39 -1.40
H 2.29 0.44 2.59
C 1.35 0.77 2.15
C -1.57 -1.21 0.81
C -2.32 -1.50 2.13
H 0.23 0.48 3.97
N -0.06 0.05 -4.13
C -0.04 0.78 0.05
H -1.16 0.74 -1.79

Rotational constants (GHz): 0.772, 0.211, 0.193